Reaction energies, calculated (isolated molecules, 298.15 K, machine-learned potential, ±3 kJ/mol):

| reaction | type | reaction enthalpy (kJ/mol) | Gibbs energy of reaction (kJ/mol) | log10 K |
| --- | --- | --- | --- | --- |
| Nc1ccc(C2C=CC=CC2=O)cc1 + hydrogen bromide (Br) ⇌ Nc1ccc(C2C(=O)C=CCC2Br)cc1 | addition of hydrogen bromide to the C=C bond | -54 | -6 | 1.1 |
| Nc1ccc(C2C=CC=CC2=O)cc1 + methanol (CO) ⇌ COC1(O)C=CC=CC1c1ccc(N)cc1 | addition of methanol to the carbonyl group | -19 | 37 | -6.4 |
| Nc1ccc(C2C=CC=CC2=O)cc1 + water (O) ⇌ Nc1ccc(C2C(=O)C=CCC2O)cc1 | addition of water to the C=C bond | -37 | 11 | -1.9 |
| Nc1ccc(C2C=CC=CC2=O)cc1 + hydrogen chloride (Cl) ⇌ Nc1ccc(C2CC(Cl)C=CC2=O)cc1 | addition of hydrogen chloride to the C=C bond | -44 | 2 | -0.3 |
| Nc1ccc(C2C=CC=CC2=O)cc1 + hydrogen cyanide (C#N) ⇌ N#CC1(O)C=CC=CC1c1ccc(N)cc1 | addition of hydrogen cyanide to the carbonyl group | -32 | 17 | -2.9 |
| Nc1ccc(C2C=CC=CC2=O)cc1 + hydrogen ([H][H]) ⇌ Nc1ccc(C2C=CCCC2=O)cc1 | hydrogenation of the C=C bond | -99 | -62 | 10.9 |
| Nc1ccc(C2C=CC=CC2=O)cc1 + methylamine (CN) ⇌ CN=C1C=CC=CC1c1ccc(N)cc1 + water (O) | imine formation with methylamine | -8 | -1 | 0.2 |
| Nc1ccc(C2C=CC=CC2=O)cc1 + chlorine (ClCl) ⇌ Nc1ccc(C2(Cl)C=CC=CC2=O)cc1 + hydrogen chloride (Cl) | chlorination of a saturated carbon | -110 | -106 | 18.6 |